**Computed enthalpies of isomers (isolated molecules, 298.15 K)**

C7H10OS (±0.19 kcal/mol)

isomer,ΔH relative to the lowest isomer listed (kcal/mol)
S[C@H]1C[C@H]1/C=C/[C@@H]1CO1,0.0
S[C@H]1C[C@@H]1/C=C/[C@@H]1CO1,1.2
S[C@H]1C[C@H]1/C=C\[C@H]1CO1,1.7
S[C@H]1C[C@H]1/C=C/[C@H]1CO1,1.9

C6H10O3 (±0.19 kcal/mol)

isomer,ΔH relative to the lowest isomer listed (kcal/mol)
CC(C)[C@H]1O[C@@H]1C(=O)O,0.0
CC(C)[C@H]1O[C@H]1C(=O)O,0.6

C4H8FNO2 (±0.4 kcal/mol)

isomer,ΔH relative to the lowest isomer listed (kcal/mol)
O=C(CCO)NCF,0.0
O=C(CF)NCCO,4.3
COCC(=O)NCF,11.7
COCNC(=O)CF,12.7

C14H14N2 (±0.3 kcal/mol)

isomer,ΔH relative to the lowest isomer listed (kcal/mol)
N#Cc1ccc([C@@H]2C=C[C@@H](CN)C=C2)cc1,0.0
N#Cc1ccc([C@@H]2C=C[C@H](CN)C=C2)cc1,0.2

C12H12O2 (±0.2 kcal/mol)

isomer,ΔH relative to the lowest isomer listed (kcal/mol)
O=C[C@H](/C=C/c1ccccc1)[C@@H]1CO1,0.0
O=C[C@H](/C=C/c1ccccc1)[C@H]1CO1,0.3
O=C[C@H](/C=C\c1ccccc1)[C@@H]1CO1,0.9
O=C[C@H](/C=C\c1ccccc1)[C@H]1CO1,1.3

C7H12O2 (±0.19 kcal/mol)

isomer,ΔH relative to the lowest isomer listed (kcal/mol)
CC[C@H]1C[C@@H]1OC(C)=O,0.0
CC[C@H]1C[C@H]1OC(C)=O,0.7

C7H12NO4P (±0.2 kcal/mol)

isomer,ΔH relative to the lowest isomer listed (kcal/mol)
COP(=O)(OC)[C@H]1C[C@H](C#N)CO1,0.0
COP(=O)(OC)[C@H]1C[C@@H](C#N)CO1,0.9

C7H14N2O3 (±0.5 kcal/mol)

isomer,ΔH relative to the lowest isomer listed (kcal/mol)
CC(=O)NC[C@H](O)CCC(N)=O,0.0
CCCNC(=O)OCNC(C)=O,0.6
CC[C@H](N)C(=O)NCOC(C)=O,7.5
CC[C@H](N)C(=O)OCNC(C)=O,9.4
CN(CCN)C(=O)CCC(=O)O,11.1
CC(=O)OCN(C)C(=O)CCN,17.9
CC(=O)NN1CCO[C@H](CO)C1,54.1
CON1CCO[C@H](NC(C)=O)C1,69.6
CC(C)CC(=O)N(C)C[N+](=O)[O-],81.1
CC(=O)N[C@H]1C[C@@H]1OCCNO,88.4
CC(C)N1CCO[C@H]([N+](=O)[O-])C1,102.3
CON1CCN(OC(C)=O)CC1,102.8